Enthalpies of isomers (computed, isolated molecules, 298.15 K)

C11H16F6O2SSi (±1.3 kJ/mol)

isomer                                                    ΔH relative to the lowest isomer listed (kJ/mol)
C[Si](C)(COC(F)(F)F)[C@@H]1C[C@H](SC(F)(F)F)C[C@@H]1C=O   10.9
C[Si](C)(COC(F)(F)F)[C@@H]1C[C@@H](SC(F)(F)F)C[C@@H]1C=O  10.3
C[Si](C)(COC(F)(F)F)[C@@H]1C[C@H](SC(F)(F)F)C[C@H]1C=O    0.1
C[Si](C)(COC(F)(F)F)[C@@H]1C[C@@H](SC(F)(F)F)C[C@H]1C=O   0.0

C8H14ClN (±1.9 kJ/mol)

isomer                       ΔH relative to the lowest isomer listed (kJ/mol)
ClN1CCC(C2CC2)CC1            193.2
CN(C)/C(=C/CCl)C1CC1         193.1
CN(/C=C/C1CCC1)CCl           168.7
C=C[C@@H](CN)C[C@@H](Cl)C=C  139.7
ClC1CCN(C2CC2)CC1            109.6
CC(C)(C)/N=C/C=C/CCl         100.8
CN(C)C1=CCC[C@@H]1CCl        90.5
Cl[C@@]12CCCC[C@@H]1NCC2     0.0

C6H9BrO (±1.5 kJ/mol)

isomer                   ΔH relative to the lowest isomer listed (kJ/mol)
OCCC=C=CCBr              180.9
CC#C[C@@H](Br)CCO        177.5
C=CCO[C@@H](Br)C=C       170.3
C=C[C@@H](Br)O/C=C\C     155.6
C=C(C)C/C(O)=C/Br        98.8
C=CC[C@@H](C=O)CBr       95.0
CC(=O)[C@@H]1CC[C@H]1Br  71.5
C[C@@H]1CC[C@H](Br)C1=O  0.0

C4H7NO3 (±1.5 kJ/mol)

isomer                       ΔH relative to the lowest isomer listed (kJ/mol)
CO/C=C/C[N+](=O)[O-]         35.0
O=[N+]([O-])C/C=C\CO         13.1
C[C@@H](O)/C=C/[N+](=O)[O-]  0.0

C6H10O (±0.7 kJ/mol)

isomer                ΔH relative to the lowest isomer listed (kJ/mol)
C=CC[C@@H]1O[C@@H]1C  5.1
C=CC[C@@H]1O[C@H]1C   0.0

C8H13FO2 (±2 kJ/mol)

isomer                  ΔH relative to the lowest isomer listed (kJ/mol)
C=CO[C@@H](/C=C/CF)COC  290.5
C=CCC(=O)O[C@@H](C)CCF  94.3
CC(C)(C)C(=O)CCC(=O)F   0.0

C11H16F2N6O4 (±1.4 kJ/mol)

isomer                                                  ΔH relative to the lowest isomer listed (kJ/mol)
C[C@@]1(NO)[C@H](N)NC[C@@]1(C(=O)CCC(F)F)C(=O)c1nnno1   15.0
C[C@@]1(NO)[C@@H](N)NC[C@@]1(C(=O)CCC(F)F)C(=O)c1nnno1  11.8
C[C@@]1(NO)[C@@H](N)NC[C@]1(C(=O)CCC(F)F)C(=O)c1nnno1   5.6
C[C@@]1(NO)[C@H](N)NC[C@]1(C(=O)CCC(F)F)C(=O)c1nnno1    0.0

C10H11F2NO (±1 kJ/mol)

isomer                          ΔH relative to the lowest isomer listed (kJ/mol)
Nc1ccc(/C=C\[C@@H](O)C(F)F)cc1  9.1
Nc1ccc(/C=C/[C@@H](O)C(F)F)cc1  0.0